# Computed enthalpies of isomers (gas phase, 298.15 K)

## C4H8N2O2 (±1.5 kJ/mol)

isomer: ΔH relative to the lowest isomer listed (kJ/mol)
CC[C@@H](N=O)C(N)=O: 145.8
C/N=C(\CO)C(N)=O: 0.0

## C14H25N5O (±4 kJ/mol)

CC(C)(CC[C@@H]1CCCO[C@H]2CCN[C@@H]12)n1ncnn1: 109.2
C[C@@H](c1[nH]nnc1N(C)O)[C@@]12CCCC[C@H]1CNCC2: 226.7
C[C@@H]1CCC[C@@](C)([C@@H](C)N(C)C(=O)n2ncc(N)n2)C1: 0.0
CO[C@@H]1C[C@H]2CC[C@H](NC[C@@H](N)c3cnn[nH]3)C[C@@H]2C1: 98.6
CC(C)(C)N1CC[C@@H]2O[C@H](CNc3nc[nH]n3)C[C@@H]2C1: 22.1

## C5H9FO2 (±1.5 kJ/mol)

O=C(CCO)CCF: 79.9
CC[C@@H](CF)C(=O)O: 0.0
COC[C@@H](F)[C@H]1CO1: 242.8
COCC/C(O)=C/F: 176.9
CC1(CF)OCCO1: 112.0
COC[C@@H](C=O)CF: 151.5
CCCC(=O)[C@@H](O)F: 48.8
OC[C@@H]1CO[C@@H](F)C1: 79.8

## C14H24N8S (±1.4 kJ/mol)

CC(C)[C@@H]1CN[C@H]([C@@H](C)n2ncnn2)C[C@@H]1CSc1nnc[nH]1: 20.8
CC(C)[C@@H]1CN[C@@H]([C@H](C)n2ncnn2)C[C@@H]1CSc1nnc[nH]1: 5.3
CC(C)[C@@H]1CN[C@@H]([C@H](C)n2ncnn2)C[C@H]1CSc1nnc[nH]1: 1.4
CC(C)[C@@H]1CN[C@@H]([C@@H](C)n2ncnn2)C[C@@H]1CSc1nnc[nH]1: 0.0

## C16H16O (±3 kJ/mol)

OCCc1ccccc1/C=C/c1ccccc1: 0.3
CC/C=C/c1cccc(Oc2ccccc2)c1: 28.9
OCC/C=C/c1cccc(-c2ccccc2)c1: 0.0
COc1ccc(-c2ccc(C3CC3)cc2)cc1: 64.8
C=CCOc1cccc(Cc2ccccc2)c1: 49.8

## C11H11NOS (±3 kJ/mol)

CSC/C(O)=C/c1ccc(C#N)cc1: 34.4
C=C[C@@H](CC#N)O/C=C\c1cccs1: 167.1
C=CO[C@@H](/C=C/c1cccs1)CC#N: 164.8
C=C[C@@H](O/C=C\CC#N)c1cccs1: 187.6
C=CO[C@@H](/C=C/CC#N)c1cccs1: 184.2
CSCC(=O)Cc1ccc(C#N)cc1: 13.6
Cc1ccc(CSC(=O)CC#N)cc1: 0.0
NC(=O)/C=C/C=C/C=C\c1cccs1: 70.3

## C8H8BClO2 (±0.9 kJ/mol)

OB(O)c1cccc(/C=C\Cl)c1: 3.1
OB(O)c1cccc(/C=C/Cl)c1: 0.0

## C11H18F3NO (±3 kJ/mol)

CC[C@@]1(C(N)=O)CCC[C@H](C(F)(F)F)CC1: 0.0
FC(F)(F)O[C@@]12CCCC[C@H]1CCCNC2: 85.6